Calculated bond strengths of C=CC1CCCC1CN (gas phase, 298.15 K, ±0.5 kcal/mol):

{"bond": "C-C", "radicals_formed": "[CH]=C + NCC1[CH]CCC1", "bond_dissociation_enthalpy_kcal_per_mol": 98.1}
{"bond": "C-C", "radicals_formed": "C=CC1[CH]CCC1 + [CH2]N", "bond_dissociation_enthalpy_kcal_per_mol": 79.6}
{"bond": "C-N", "radicals_formed": "[CH2]C1CCCC1C=C + [NH2]", "bond_dissociation_enthalpy_kcal_per_mol": 85.7}
{"bond": "C-H", "radicals_formed": "[CH]=CC1CCCC1CN + [H]", "bond_dissociation_enthalpy_kcal_per_mol": 111.2}
{"bond": "C-H", "radicals_formed": "C=[C]C1CCCC1CN + [H]", "bond_dissociation_enthalpy_kcal_per_mol": 108.0}
{"bond": "C-H", "radicals_formed": "C=C[C]1CCCC1CN + [H]", "bond_dissociation_enthalpy_kcal_per_mol": 81.5}
{"bond": "C-H", "radicals_formed": "C=CC1[CH]CCC1CN + [H]", "bond_dissociation_enthalpy_kcal_per_mol": 96.7}
{"bond": "C-H", "radicals_formed": "C=CC1C[CH]CC1CN + [H]", "bond_dissociation_enthalpy_kcal_per_mol": 96.3}
{"bond": "C-H", "radicals_formed": "C=CC1CC[CH]C1CN + [H]", "bond_dissociation_enthalpy_kcal_per_mol": 96.7}
{"bond": "C-H", "radicals_formed": "C=CC1CCC[C]1CN + [H]", "bond_dissociation_enthalpy_kcal_per_mol": 96.4}
{"bond": "C-H", "radicals_formed": "C=CC1CCCC1[CH]N + [H]", "bond_dissociation_enthalpy_kcal_per_mol": 91.6}
{"bond": "N-H", "radicals_formed": "C=CC1CCCC1C[NH] + [H]", "bond_dissociation_enthalpy_kcal_per_mol": 99.5}